**Tautomers, calculated (gas phase, 298.15 K, machine-learned potential, ±0.4 kcal/mol)**

| tautomer A | tautomer B | ΔH (A to B) (kcal/mol) | ΔG (A to B) (kcal/mol) | B at equilibrium (%) |
| --- | --- | --- | --- | --- |
| C#Cc1cc(O)ccn1 | C#CC1=NC=CC(=O)C1 | 18.4 | 17.5 | <1 |
| C#Cc1cc(O)ccn1 | C#Cc1cc(=O)cc[nH]1 | 2.8 | 2.6 | 1 |
| C#Cc1ccnc(N)c1 | C#Cc1cc[nH]c(=N)c1 | 13.7 | 13.6 | <1 |
| C#Cc1ccnc(S)c1 | C#Cc1cc[nH]c(=S)c1 | 1.6 | 2.0 | 3 |
| C=Cc1cc(S)ccn1 | C=CC1=NC=CC(=S)C1 | 22.5 | 22.4 | <1 |
| C=Cc1cc(S)ccn1 | C=Cc1cc(=S)cc[nH]1 | 6.3 | 6.5 | <1 |
| C=Cc1ccnc(S)c1 | C=Cc1cc[nH]c(=S)c1 | 0.6 | 1.1 | 15 |